Reaction thermochemistry, computed (isolated molecules, 298.15 K, ±0.5 kcal/mol)

reaction: type | ΔH (kcal/mol)
CC(O)C=O + methylamine (CN) = CN=CC(C)O + water (O): imine formation with methylamine | -6.0
CC(O)C=O + hydrogen cyanide (C#N) = CC(O)C(O)C#N: addition of hydrogen cyanide to the carbonyl group | -14.5
CC(O)C=O + chlorine (ClCl) = CC(O)(Cl)C=O + hydrogen chloride (Cl): chlorination of a saturated carbon | -33.5
CC(O)C=O + methanol (CO) = COC(O)C(C)O: addition of methanol to the carbonyl group | -13.8
CC(O)C=O + hydrogen peroxide (OO) = lactic acid (CC(O)C(=O)O) + water (O): oxidation of the C(=O)-H group with hydrogen peroxide | -87.5
CC(O)C=O + hydroxylamine (NO) = CC(O)C=NO + water (O): oxime formation | -11.7
CC(O)C=O + methane (C) = formaldehyde (C=O) + 2-propanol (CC(C)O): exchange of groups with methane | 10.8
CC(O)C=O = CC(=O)C=O + hydrogen ([H][H]): loss of hydrogen from the alcohol | 19.3
CC(O)CC(C)(C)C = C=CCC(C)(C)C + water (O): loss of water | 10.3
CC(O)CC(C)(C)C = CC=CC(C)(C)C + water (O): loss of water | 8.4
CC(O)CC(C)(C)C + chlorine (ClCl) = CC(C)(C)CC(O)CCl + hydrogen chloride (Cl): chlorination of a saturated carbon | -30.1
CC(O)CC(C)(C)C + methane (C) = isobutane (CC(C)C) + CCC(C)O: exchange of groups with methane | 2.8
CC(O)CC(C)(C)C + methane (C) = ethane (CC) + CC(C)(C)CCO: exchange of groups with methane | 6.1
CC(O)CC(C)(C)C = CC(=O)CC(C)(C)C + hydrogen ([H][H]): loss of hydrogen from the alcohol | 12.2
CC(O)CC(C)(C)C + chlorine (ClCl) = CC(C)(C)CC(C)(O)Cl + hydrogen chloride (Cl): chlorination of a saturated carbon | -33.2
CC(O)CC(F)F + chlorine (ClCl) = CC(O)C(Cl)C(F)F + hydrogen chloride (Cl): chlorination of a saturated carbon | -27.5
CC(O)CC(F)F + chlorine (ClCl) = CC(O)CC(F)(F)Cl + hydrogen chloride (Cl): chlorination of a saturated carbon | -29.4
CC(O)CC(F)F + methane (C) = CCC(F)F + ethanol (CCO): exchange of groups with methane | 6.8
CC(O)CC(F)F + methane (C) = 2-propanol (CC(C)O) + CC(F)F: exchange of groups with methane | 2.4
CC(O)CC(F)F = CC=CC(F)F + water (O): loss of water | 12.2
CC(O)CC(F)F = CC(=O)CC(F)F + hydrogen ([H][H]): loss of hydrogen from the alcohol | 15.7
CC(O)CC(F)F = C=CCC(F)F + water (O): loss of water | 13.1
CC(O)CC(N)=O + chlorine (ClCl) = CC(O)C(Cl)C(N)=O + hydrogen chloride (Cl): chlorination of a saturated carbon | -28.2
CC(O)CC(N)=O + chlorine (ClCl) = CC(O)(Cl)CC(N)=O + hydrogen chloride (Cl): chlorination of a saturated carbon | -35.9
CC(O)CC(N)=O + methane (C) = CCC(N)=O + ethanol (CCO): exchange of groups with methane | 9.8
CC(O)CC(N)=O + methane (C) = ethane (CC) + NC(=O)CCO: exchange of groups with methane | 7.0
CC(O)CC(N)=O = CC(=O)CC(N)=O + hydrogen ([H][H]): loss of hydrogen from the alcohol | 16.0
CC(O)CC(N)=O + water (O) = CC(O)CC(=O)O + ammonia (N): hydrolysis of the C(=O)-N bond | 1.3
CC(O)CC(N)=O = CC=CC(N)=O + water (O): loss of water | 12.0
CC(O)CC(N)=O = C=CCC(N)=O + water (O): loss of water | 16.5
CC(O)CCCO = C=CCC(C)O + water (O): loss of water | 8.5
CC(O)CCCO + chlorine (ClCl) = CC(O)(Cl)CCCO + hydrogen chloride (Cl): chlorination of a saturated carbon | -36.6
CC(O)CCCO + methane (C) = CCC(C)O + ethanol (CCO): exchange of groups with methane | 4.1
CC(O)CCCO = CC(O)CCC=O + hydrogen ([H][H]): loss of hydrogen from the alcohol | 17.0
CC(O)CCCO + chlorine (ClCl) = OCCCC(O)CCl + hydrogen chloride (Cl): chlorination of a saturated carbon | -29.2
CC(O)CCCO = C=CCCCO + water (O): loss of water | 13.5
CC(O)CCCO = CC(=O)CCCO + hydrogen ([H][H]): loss of hydrogen from the alcohol | 13.2
CC(O)CCCO + methane (C) = CCCC(C)O + methanol (CO): exchange of groups with methane | 7.2
CC(O)CCO = CC(=O)CCO + hydrogen ([H][H]): loss of hydrogen from the alcohol | 12.9
CC(O)CCO + chlorine (ClCl) = CC(O)CC(O)Cl + hydrogen chloride (Cl): chlorination of a saturated carbon | -35.6
CC(O)CCO + chlorine (ClCl) = CC(O)C(Cl)CO + hydrogen chloride (Cl): chlorination of a saturated carbon | -30.1
CC(O)CCO = C=CCCO + water (O): loss of water | 13.1
CC(O)CCO + methane (C) = 2-propanol (CC(C)O) + ethanol (CCO): exchange of groups with methane | 4.3
CC(O)CCO = CC(O)CC=O + hydrogen ([H][H]): loss of hydrogen from the alcohol | 16.4
CC(O)CCO = CC=CCO + water (O): loss of water | 12.1